## Calculated electron affinities of radicals (gas phase, 298.15 K, machine-learned potential, ±2 kJ/mol)

radical	anion	electron affinity (kJ/mol)
[O]C1CCCC2CCC12	[O-]C1CCCC2CCC12	191.6
C=CCC[CH]S(C)=O	C=CCC[CH-]S(C)=O	153.0
[CH2]S(=O)CCCC=C	C=CCCCS([CH2-])=O	173.3
[C]#CCSSCF	[C-]#CCSSCF	341.8
[CH2]C(=O)Oc1ncccc1CN	[CH2-]C(=O)Oc1ncccc1CN	227.3
CC(=O)Oc1ncccc1C[NH]	CC(=O)Oc1ncccc1C[NH-]	121.3
[NH]CNC(=O)C(N)Cl	[NH-]CNC(=O)C(N)Cl	169.5
NC[N]C(=O)C(N)Cl	NC[N-]C(=O)C(N)Cl	319.1
NCNC(=O)[C](N)Cl	NCNC(=O)[C-](N)Cl	130.7
COC1CC([S])CO1	COC1CC([S-])CO1	227.4
CSc1cc2ccc(C[O])cc2o1	CSc1cc2ccc(C[O-])cc2o1	217.9
[CH2]C(=O)c1ccc2c(C(=O)O)c[nH]c2c1	[CH2-]C(=O)c1ccc2c(C(=O)O)c[nH]c2c1	208.8
CC(=O)c1ccc2c(C([O])=O)c[nH]c2c1	CC(=O)c1ccc2c(C(=O)[O-])c[nH]c2c1	356.2
CC(=O)c1ccc2c(c1)[N]C=C2C(=O)O	CC(=O)c1ccc2c(C(=O)O)c[n-]c2c1	337.9
C[C]1C(=O)NC(=O)C1S	C[C-]1C(=O)NC(=O)C1S	220.1
CC1C(=O)[N]C(=O)C1S	CC1C(=O)[N-]C(=O)C1S	422.0
CC1[C](S)C(=O)NC1=O	CC1C(=O)NC(=O)[C-]1S	205.9
CC1C(=O)NC(=O)C1[S]	CC1C(=O)NC(=O)C1[S-]	273.1